## Computed isomers (isolated molecules, 298.15 K)

### C5H9F2N (±0.18 kcal/mol)

isomer: ΔH relative to the lowest isomer listed (kcal/mol)
- NC/C=C/CC(F)F: 0.0
- NC/C=C\CC(F)F: 1.5

### C10H8ClNO3 (±0.2 kcal/mol)

- O=C(O)/C=N\C(=O)Cc1ccc(Cl)cc1: 0.6
- O=C(O)/C=N/C(=O)Cc1ccc(Cl)cc1: 0.0

### C13H22 (±0.6 kcal/mol)

- C1CC[C@@H]2CC[C@H]3C[C@H]3CC[C@H]2C1: 22.7
- C1CC[C@@H]2C[C@@H]3CCC[C@@H]3[C@H]2CC1: 0.0
- C1CC([C@H]2CC[C@H](C3CC3)CC2)C1: 35.7